## Calculated heats of reaction (gas phase, 298.15 K, ±0.4 kcal/mol)

reaction                             type                                reaction enthalpy (kcal/mol)
OCS + ClCl → OC(S)Cl + Cl            chlorination of a saturated carbon  -30.2
OCS → O=CS + [H][H]                  loss of hydrogen from the alcohol   12.6
OC[SiH3] + ClCl → OC([SiH3])Cl + Cl  chlorination of a saturated carbon  -32.5